Calculated conformers (gas phase, atoms numbered as in the SMILES, hydrogens last, ±0.1 kcal/mol)

**CC#CC/C=C\C(=O)O**

| conformer | shape | energy above the lowest (kcal/mol) |
| --- | --- | --- |
| 1 | C3-C4-C5-C6 138°; C5-C6-C7-O8 7°; C6-C7-O9-H17 -180° | 0.00 |
| 2 | C3-C4-C5-C6 -134°; C5-C6-C7-O8 -8°; C6-C7-O9-H17 -180° | 0.02 |
| 3 | C3-C4-C5-C6 -145°; C5-C6-C7-O8 173°; C6-C7-O9-H17 -180° | 1.48 |
| 4 | C3-C4-C5-C6 -135°; C5-C6-C7-O8 174°; C6-C7-O9-H17 180° | 1.49 |
| 5 | C3-C4-C5-C6 137°; C5-C6-C7-O8 -172°; C6-C7-O9-H17 -180° | 1.49 |

**C[C@@]1(C(F)F)SCN[C@@H]1Cl**

| conformer | shape | energy above the lowest (kcal/mol) |
| --- | --- | --- |
| 1 | C1-C2-C3-F4 -60° | 0.00 |
| 2 | C1-C2-C3-F4 63° | 2.14 |
| 3 | C1-C2-C3-F4 -47° | 4.11 |
| 4 | C1-C2-C3-F4 -46° | 5.13 |
| 5 | C1-C2-C3-F4 62° | 5.65 |

**C=CCCB(O)O**

| conformer | shape | energy above the lowest (kcal/mol) |
| --- | --- | --- |
| 1 | C1-C2-C3-C4 -122°; C2-C3-C4-B5 65°; C3-C4-B5-O6 -25°; C4-B5-O6-H15 -2°; C4-B5-O7-H16 178° | 0.00 |
| 2 | C1-C2-C3-C4 118°; C2-C3-C4-B5 66°; C3-C4-B5-O6 22°; C4-B5-O6-H15 178°; C4-B5-O7-H16 3° | 1.62 |
| 3 | C1-C2-C3-C4 -119°; C2-C3-C4-B5 -179°; C3-C4-B5-O6 3°; C4-B5-O6-H15 180°; C4-B5-O7-H16 0° | 1.75 |

**Cn1nc(OC(=O)n2nncc2S(C)(=O)=O)c(C(F)F)n1**

| conformer | shape | energy above the lowest (kcal/mol) |
| --- | --- | --- |
| 1 | N3-C4-O5-C6 -123°; C4-O5-C6-O7 8°; O5-C6-N8-N9 18°; C11-C12-S13-C14 115°; C4-C17-C18-F19 -95° | 0.00 |
| 2 | N3-C4-O5-C6 -132°; C4-O5-C6-O7 5°; O5-C6-N8-N9 20°; C11-C12-S13-C14 115°; C4-C17-C18-F19 152° | 0.30 |
| 3 | N3-C4-O5-C6 127°; C4-O5-C6-O7 -3°; O5-C6-N8-N9 18°; C11-C12-S13-C14 114°; C4-C17-C18-F19 -153° | 0.37 |
| 4 | N3-C4-O5-C6 90°; C4-O5-C6-O7 0°; O5-C6-N8-N9 19°; C11-C12-S13-C14 115°; C4-C17-C18-F19 41° | 0.49 |
| 5 | N3-C4-O5-C6 124°; C4-O5-C6-O7 1°; O5-C6-N8-N9 37°; C11-C12-S13-C14 112°; C4-C17-C18-F19 124° | 1.20 |

**C(=N\c1cnn[nH]1)/[C@@H]1CSC[C@@H]1Sc1nnc[nH]1**

| conformer | shape | energy above the lowest (kcal/mol) |
| --- | --- | --- |
| 1 | C1-N2-C3-C4 -151°; N2-C1-C8-C9 -125°; C11-C12-S13-C14 147°; C12-S13-C14-N15 78°; hydrogen bond N7-H···N15 2.05 Å | 0.00 |
| 2 | C1-N2-C3-C4 -152°; N2-C1-C8-C9 -121°; C11-C12-S13-C14 -68°; C12-S13-C14-N15 48°; hydrogen bond N7-H···N16 2.22 Å | 1.28 |
| 3 | C1-N2-C3-C4 -55°; N2-C1-C8-C9 -156°; C11-C12-S13-C14 153°; C12-S13-C14-N15 -25° | 1.53 |
| 4 | C1-N2-C3-C4 15°; N2-C1-C8-C9 -123°; C11-C12-S13-C14 -63°; C12-S13-C14-N15 56° | 1.98 |
| 5 | C1-N2-C3-C4 18°; N2-C1-C8-C9 -122°; C11-C12-S13-C14 172°; C12-S13-C14-N15 -15° | 3.14 |

**C(=N\c1cnn[nH]1)/[C@@H]1CSC[C@H]1Sc1nnc[nH]1**

| conformer | shape | energy above the lowest (kcal/mol) |
| --- | --- | --- |
| 1 | C1-N2-C3-C4 -149°; N2-C1-C8-C9 -124°; C11-C12-S13-C14 -161°; C12-S13-C14-N15 11°; hydrogen bond N7-H···N16 2.17 Å | 0.00 |
| 2 | C1-N2-C3-C4 136°; N2-C1-C8-C9 3°; C11-C12-S13-C14 -157°; C12-S13-C14-N15 0°; hydrogen bond N7-H···N16 2.14 Å | 1.36 |
| 3 | C1-N2-C3-C4 140°; N2-C1-C8-C9 2°; C11-C12-S13-C14 -150°; C12-S13-C14-N15 -19°; hydrogen bond N7-H···N15 2.21 Å | 1.37 |
| 4 | C1-N2-C3-C4 -23°; N2-C1-C8-C9 80°; C11-C12-S13-C14 163°; C12-S13-C14-N15 -82° | 3.30 |
| 5 | C1-N2-C3-C4 31°; N2-C1-C8-C9 131°; C11-C12-S13-C14 -167°; C12-S13-C14-N15 -5° | 3.51 |